# Calculated bond lengths and angles of C#C[C@]1(Cl)[C@H](Cl)NC[C@@]2(NO)C[C@H](CN)C[C@H]21 (isolated molecules, atoms numbered as in the SMILES, hydrogens last)

bond,length (Å)
C1#C2,1.204
C2-C3,1.458
C3-Cl4,1.818
C3-C5,1.537
C5-Cl6,1.852
C5-N7,1.404
N7-C8,1.455
C8-C9,1.522
C9-N10,1.472
N10-O11,1.448
C9-C12,1.533
C12-C13,1.545
C13-C14,1.526
C14-N15,1.465
C13-C16,1.548
C16-C17,1.535
C17-C3,1.542
C17-C9,1.541

angle,value (degrees)
C1-C2-C3,178.2
C2-C3-Cl4,105.5
C2-C3-C5,112.5
C2-C3-C17,110.0
Cl4-C3-C5,104.5
Cl4-C3-C17,112.4
C5-C3-C17,111.6
C3-C5-Cl6,107.9
C3-C5-N7,110.4
Cl6-C5-N7,113.4
C5-N7-C8,115.2
N7-C8-C9,110.7
C8-C9-N10,107.2
C8-C9-C12,114.5